## Computed bond lengths and angles (gas phase, atoms numbered as in the SMILES, hydrogens last)

### OC[C@H](CC1CCC1)c1ccncc1

{"bond": "O1-C2", "length_angstrom": 1.414}
{"bond": "C2-C3", "length_angstrom": 1.527}
{"bond": "C3-C4", "length_angstrom": 1.530}
{"bond": "C4-C5", "length_angstrom": 1.515}
{"bond": "C5-C6", "length_angstrom": 1.549}
{"bond": "C6-C7", "length_angstrom": 1.543}
{"bond": "C7-C8", "length_angstrom": 1.544}
{"bond": "C3-C9", "length_angstrom": 1.508}
{"bond": "C9:C10", "length_angstrom": 1.391}
{"bond": "C10:C11", "length_angstrom": 1.391}
{"bond": "C11:N12", "length_angstrom": 1.334}
{"bond": "N12:C13", "length_angstrom": 1.337}
{"bond": "C13:C14", "length_angstrom": 1.388}
{"bond": "C8-C5", "length_angstrom": 1.544}
{"bond": "C14:C9", "length_angstrom": 1.395}

{"angle": "O1-C2-C3", "value_degrees": 113.0}
{"angle": "C2-C3-C4", "value_degrees": 110.4}
{"angle": "C2-C3-C9", "value_degrees": 110.2}
{"angle": "C4-C3-C9", "value_degrees": 112.7}
{"angle": "C3-C4-C5", "value_degrees": 114.0}
{"angle": "C4-C5-C6", "value_degrees": 120.7}
{"angle": "C4-C5-C8", "value_degrees": 118.3}
{"angle": "C6-C5-C8", "value_degrees": 87.7}
{"angle": "C5-C6-C7", "value_degrees": 88.1}
{"angle": "C6-C7-C8", "value_degrees": 88.0}
{"angle": "C7-C8-C5", "value_degrees": 88.2}
{"angle": "C3-C9-C10", "value_degrees": 121.5}
{"angle": "C3-C9-C14", "value_degrees": 121.7}
{"angle": "C10-C9-C14", "value_degrees": 116.8}

### OC[C@H](C[C@H]1CO1)c1ccco1

{"bond": "O1-C2", "length_angstrom": 1.415}
{"bond": "C2-C3", "length_angstrom": 1.530}
{"bond": "C3-C4", "length_angstrom": 1.537}
{"bond": "C4-C5", "length_angstrom": 1.498}
{"bond": "C5-C6", "length_angstrom": 1.460}
{"bond": "C6-O7", "length_angstrom": 1.433}
{"bond": "C3-C8", "length_angstrom": 1.490}
{"bond": "C8:C9", "length_angstrom": 1.357}
{"bond": "C9:C10", "length_angstrom": 1.434}
{"bond": "C10:C11", "length_angstrom": 1.353}
{"bond": "C11:O12", "length_angstrom": 1.362}
{"bond": "O7-C5", "length_angstrom": 1.442}
{"bond": "O12:C8", "length_angstrom": 1.367}

{"angle": "O1-C2-C3", "value_degrees": 113.2}
{"angle": "C2-C3-C4", "value_degrees": 112.1}
{"angle": "C2-C3-C8", "value_degrees": 111.5}
{"angle": "C4-C3-C8", "value_degrees": 109.7}
{"angle": "C3-C4-C5", "value_degrees": 113.3}
{"angle": "C4-C5-C6", "value_degrees": 121.2}
{"angle": "C4-C5-O7", "value_degrees": 115.6}
{"angle": "C6-C5-O7", "value_degrees": 59.2}
{"angle": "C5-C6-O7", "value_degrees": 59.8}
{"angle": "C6-O7-C5", "value_degrees": 61.1}
{"angle": "C3-C8-C9", "value_degrees": 133.8}
{"angle": "C3-C8-O12", "value_degrees": 116.0}
{"angle": "C9-C8-O12", "value_degrees": 110.1}
{"angle": "C8-C9-C10", "value_degrees": 106.3}

### OC[C@H](CCCl)c1ccc(F)cc1

{"bond": "O1-C2", "length_angstrom": 1.413}
{"bond": "C2-C3", "length_angstrom": 1.526}
{"bond": "C3-C4", "length_angstrom": 1.529}
{"bond": "C4-C5", "length_angstrom": 1.514}
{"bond": "C5-Cl6", "length_angstrom": 1.791}
{"bond": "C3-C7", "length_angstrom": 1.511}
{"bond": "C7:C8", "length_angstrom": 1.398}
{"bond": "C8:C9", "length_angstrom": 1.389}
{"bond": "C9:C10", "length_angstrom": 1.384}
{"bond": "C10-F11", "length_angstrom": 1.343}
{"bond": "C10:C12", "length_angstrom": 1.381}
{"bond": "C12:C13", "length_angstrom": 1.392}
{"bond": "C13:C7", "length_angstrom": 1.394}

{"angle": "O1-C2-C3", "value_degrees": 112.7}
{"angle": "C2-C3-C4", "value_degrees": 109.9}
{"angle": "C2-C3-C7", "value_degrees": 111.1}
{"angle": "C4-C3-C7", "value_degrees": 112.0}
{"angle": "C3-C4-C5", "value_degrees": 113.9}
{"angle": "C4-C5-Cl6", "value_degrees": 111.5}
{"angle": "C3-C7-C8", "value_degrees": 121.1}
{"angle": "C3-C7-C13", "value_degrees": 120.6}
{"angle": "C8-C7-C13", "value_degrees": 118.3}
{"angle": "C7-C8-C9", "value_degrees": 121.3}
{"angle": "C8-C9-C10", "value_degrees": 118.5}
{"angle": "C9-C10-F11", "value_degrees": 118.8}
{"angle": "C9-C10-C12", "value_degrees": 122.2}
{"angle": "F11-C10-C12", "value_degrees": 119.1}

### OC[C@H](CCc1ccccc1)Cc1ccccc1

{"bond": "O1-C2", "length_angstrom": 1.420}
{"bond": "C2-C3", "length_angstrom": 1.522}
{"bond": "C3-C4", "length_angstrom": 1.529}
{"bond": "C4-C5", "length_angstrom": 1.534}
{"bond": "C5-C6", "length_angstrom": 1.507}
{"bond": "C6:C7", "length_angstrom": 1.394}
{"bond": "C7:C8", "length_angstrom": 1.393}
{"bond": "C8:C9", "length_angstrom": 1.389}
{"bond": "C9:C10", "length_angstrom": 1.392}
{"bond": "C10:C11", "length_angstrom": 1.389}
{"bond": "C3-C12", "length_angstrom": 1.536}
{"bond": "C12-C13", "length_angstrom": 1.506}
{"bond": "C13:C14", "length_angstrom": 1.397}
{"bond": "C14:C15", "length_angstrom": 1.389}
{"bond": "C15:C16", "length_angstrom": 1.392}
{"bond": "C16:C17", "length_angstrom": 1.389}
{"bond": "C17:C18", "length_angstrom": 1.392}
{"bond": "C11:C6", "length_angstrom": 1.397}
{"bond": "C18:C13", "length_angstrom": 1.393}

{"angle": "O1-C2-C3", "value_degrees": 113.9}
{"angle": "C2-C3-C4", "value_degrees": 113.5}
{"angle": "C2-C3-C12", "value_degrees": 109.0}
{"angle": "C4-C3-C12", "value_degrees": 110.7}
{"angle": "C3-C4-C5", "value_degrees": 115.9}
{"angle": "C4-C5-C6", "value_degrees": 112.8}
{"angle": "C5-C6-C7", "value_degrees": 120.8}
{"angle": "C5-C6-C11", "value_degrees": 120.9}
{"angle": "C7-C6-C11", "value_degrees": 118.3}
{"angle": "C6-C7-C8", "value_degrees": 121.1}
{"angle": "C7-C8-C9", "value_degrees": 120.0}
{"angle": "C8-C9-C10", "value_degrees": 119.5}
{"angle": "C9-C10-C11", "value_degrees": 120.3}
{"angle": "C10-C11-C6", "value_degrees": 120.9}

### OC[C@H](CCl)C(F)F

{"bond": "O1-C2", "length_angstrom": 1.419}
{"bond": "C2-C3", "length_angstrom": 1.518}
{"bond": "C3-C4", "length_angstrom": 1.518}
{"bond": "C4-Cl5", "length_angstrom": 1.792}
{"bond": "C3-C6", "length_angstrom": 1.510}
{"bond": "C6-F7", "length_angstrom": 1.361}
{"bond": "C6-F8", "length_angstrom": 1.359}

{"angle": "O1-C2-C3", "value_degrees": 106.7}
{"angle": "C2-C3-C4", "value_degrees": 112.5}
{"angle": "C2-C3-C6", "value_degrees": 110.9}
{"angle": "C4-C3-C6", "value_degrees": 111.5}
{"angle": "C3-C4-Cl5", "value_degrees": 112.1}
{"angle": "C3-C6-F7", "value_degrees": 109.8}
{"angle": "C3-C6-F8", "value_degrees": 109.7}
{"angle": "F7-C6-F8", "value_degrees": 106.9}